**Computed conformers (isolated molecules, atoms numbered as in the SMILES, hydrogens last, ±0.4 kJ/mol)**

COc1ccc(/C=C\C=C\c2ccco2)cc1:

conformer,shape,energy above the lowest (kJ/mol)
1,C1-O2-C3-C4 -179°; C5-C6-C7-C8 144°; C7-C8-C9-C10 175°; C9-C10-C11-C12 -180°,0.00
2,C1-O2-C3-C4 -179°; C5-C6-C7-C8 -37°; C7-C8-C9-C10 176°; C9-C10-C11-C12 -180°,0.24
3,C1-O2-C3-C4 0°; C5-C6-C7-C8 -39°; C7-C8-C9-C10 176°; C9-C10-C11-C12 0°,4.64
4,C1-O2-C3-C4 -1°; C5-C6-C7-C8 -141°; C7-C8-C9-C10 -176°; C9-C10-C11-C12 1°,4.76

CP(C)/C=C/C=C/B(O)O:

conformer,shape,energy above the lowest (kJ/mol)
1,C1-P2-C4-C5 -124°; C4-C5-C6-C7 -179°; C6-C7-B8-O9 0°; C7-B8-O9-H21 -180°; C7-B8-O10-H22 0°,0.00
2,C1-P2-C4-C5 130°; C4-C5-C6-C7 180°; C6-C7-B8-O9 -180°; C7-B8-O9-H21 0°; C7-B8-O10-H22 180°,0.17
3,C1-P2-C4-C5 130°; C4-C5-C6-C7 180°; C6-C7-B8-O9 2°; C7-B8-O9-H21 0°; C7-B8-O10-H22 -180°,2.19
4,C1-P2-C4-C5 -122°; C4-C5-C6-C7 -180°; C6-C7-B8-O9 180°; C7-B8-O9-H21 -180°; C7-B8-O10-H22 180°,10.50

CP(C)/C=C/C=C\B(O)O:

conformer,shape,energy above the lowest (kJ/mol)
1,C1-P2-C4-C5 -130°; C4-C5-C6-C7 180°; C6-C7-B8-O9 176°; C7-B8-O9-H21 -1°; C7-B8-O10-H22 180°,0.00
2,C1-P2-C4-C5 -128°; C4-C5-C6-C7 175°; C6-C7-B8-O9 147°; C7-B8-O9-H21 178°; C7-B8-O10-H22 -4°,3.13

CP(C)/C=C\C=C/B(O)O:

conformer,shape,energy above the lowest (kJ/mol)
1,C1-P2-C4-C5 128°; C4-C5-C6-C7 180°; C6-C7-B8-O9 180°; C7-B8-O9-H21 0°; C7-B8-O10-H22 -180°,0.00
2,C1-P2-C4-C5 178°; C4-C5-C6-C7 168°; C6-C7-B8-O9 -32°; C7-B8-O9-H21 -4°; C7-B8-O10-H22 178°,5.31

CP(C)/C=C\C=C\B(O)O:

conformer,shape,energy above the lowest (kJ/mol)
1,C1-P2-C4-C5 -131°; C4-C5-C6-C7 180°; C6-C7-B8-O9 2°; C7-B8-O9-H21 1°; C7-B8-O10-H22 180°,0.00
2,C1-P2-C4-C5 169°; C4-C5-C6-C7 175°; C6-C7-B8-O9 2°; C7-B8-O9-H21 -180°; C7-B8-O10-H22 -179°,13.56
3,C1-P2-C4-C5 81°; C4-C5-C6-C7 -174°; C6-C7-B8-O9 180°; C7-B8-O9-H21 180°; C7-B8-O10-H22 180°,13.70

CP(C)/C=C/C=C\C(F)(F)F:

conformer,shape,energy above the lowest (kJ/mol)
1,C1-P2-C4-C5 173°; C4-C5-C6-C7 177°; C6-C7-C8-F9 -9°,0.00
2,C1-P2-C4-C5 -50°; C4-C5-C6-C7 180°; C6-C7-C8-F9 0°,6.24
3,C1-P2-C4-C5 135°; C4-C5-C6-C7 -44°; C6-C7-C8-F9 -156°,8.62
4,C1-P2-C4-C5 -123°; C4-C5-C6-C7 -41°; C6-C7-C8-F9 -158°,8.69